## Deprotonation enthalpies, calculated (isolated molecules, 298.15 K, machine-learned potential, ±0.6 kcal/mol)

### C=Cc1cccc(O)c1C(F)(F)F

ion formed	atom	deprotonation enthalpy (kcal/mol)
C=Cc1cccc([O-])c1C(F)(F)F	O	338.7

### COc1onnc1O

ion formed	atom	deprotonation enthalpy (kcal/mol)
COc1onnc1[O-]	O	338.5

### CC(=O)NC=C=CCc1cccs1

ion formed	atom	deprotonation enthalpy (kcal/mol)
CC(=O)[N-]C=C=CCc1cccs1	N	348.7
[CH2-]C(=O)NC=C=CCc1cccs1	C	366.8